Bond dissociation enthalpies of CN(C)C1=CC1S(C)=O (computed, gas phase, 298.15 K, ±0.5 kcal/mol)

bond: radicals formed | bond dissociation enthalpy (kcal/mol)
C-H: CN(C)C1=[C]C1S(C)=O + [H] | 110.9
C-H: [CH2]S(=O)C1C=C1N(C)C + [H] | 101.4
C-N: C[N]C + CS(=O)C1[C]=C1 | 101.0
C-H: [CH2]N(C)C1=CC1S(C)=O + [H] | 92.8
C-H: CN(C)C1=C[C]1S(C)=O + [H] | 91.5
C-N: [CH3] + C[N]C1=CC1S(C)=O | 73.2
C-S: CN(C)C1=CC1[S]=O + [CH3] | 54.3
C-S: CN(C)C1=C[CH]1 + C[S]=O | 53.7